Computed forces (±0.009 eV/Å), one bond to hydrogen stretched or pressed. Atoms in the order of the SMILES, hydrogens last

molecule	bond	relaxed length (Å)	length (Å)	force on H, away from its neighbour (eV/Å)	energy above the relaxed shape (eV)
N#CC[C@@H]1CC[C@H](c2ccc(C#N)cc2)C1=O	C6–H24	1.09	1.30	-3.95	0.52
CC(=O)C/C=C/C=C\C=C\Br	C1–H13	1.09	1.41	-4.52	1.00
CC(=O)C[C@@H]1C=C([Si](C)(C)C)C1	C6–H19	1.08	1.19	-2.76	0.17
C/N=C(/CB(O)O)[S@@](C)=O	C9–H18	1.08	1.31	-4.00	0.54